# Electron affinities of radicals (computed, isolated molecules, 298.15 K, machine-learned potential, ±2 kJ/mol)

{"radical": "N#C[C]1CCCC1N", "anion": "N#C[C-]1CCCC1N", "electron_affinity_kj_per_mol": 134}
{"radical": "N#CC1CCCC1[NH]", "anion": "N#CC1CCCC1[NH-]", "electron_affinity_kj_per_mol": 140}
{"radical": "[CH2]C(=O)Nc1cscn1", "anion": "[CH2-]C(=O)Nc1cscn1", "electron_affinity_kj_per_mol": 186}
{"radical": "CC(=O)[CH]NC(=O)c1cccc(C(C)(C)C)c1", "anion": "CC(=O)[CH-]NC(=O)c1cccc(C(C)(C)C)c1", "electron_affinity_kj_per_mol": 188}
{"radical": "[CH2]C(=O)Nc1cnc(C#CN2CCCNC2)nc1", "anion": "[CH2-]C(=O)Nc1cnc(C#CN2CCCNC2)nc1", "electron_affinity_kj_per_mol": 215}
{"radical": "[CH2]C(=O)CNC(=O)c1cccc(C(C)(C)C)c1", "anion": "[CH2-]C(=O)CNC(=O)c1cccc(C(C)(C)C)c1", "electron_affinity_kj_per_mol": 235}
{"radical": "CN(C)C1=Nc2ccc(-c3ccccc3)cc2[N]1", "anion": "CN(C)c1nc2ccc(-c3ccccc3)cc2[n-]1", "electron_affinity_kj_per_mol": 251}
{"radical": "CC#C[N]C(=S)NC", "anion": "CC#C[N-]C(=S)NC", "electron_affinity_kj_per_mol": 262}
{"radical": "[NH]c1cc([N+](=O)[O-])on1", "anion": "[NH-]c1cc([N+](=O)[O-])on1", "electron_affinity_kj_per_mol": 268}
{"radical": "CSc1ncc([S])cn1", "anion": "CSc1ncc([S-])cn1", "electron_affinity_kj_per_mol": 270}
{"radical": "CC(=O)[N]c1cscn1", "anion": "CC(=O)[N-]c1cscn1", "electron_affinity_kj_per_mol": 271}
{"radical": "CC#CNC(=S)[N]C", "anion": "CC#CNC(=S)[N-]C", "electron_affinity_kj_per_mol": 289}
{"radical": "CC(=O)[N]c1cnc(C#CN2CCCNC2)nc1", "anion": "CC(=O)[N-]c1cnc(C#CN2CCCNC2)nc1", "electron_affinity_kj_per_mol": 293}
{"radical": "CC(=O)C[N]C(=O)c1cccc(C(C)(C)C)c1", "anion": "CC(=O)C[N-]C(=O)c1cccc(C(C)(C)C)c1", "electron_affinity_kj_per_mol": 319}
{"radical": "COC(=O)c1cnc([O])nc1", "anion": "COC(=O)c1cnc([O-])nc1", "electron_affinity_kj_per_mol": 366}